Computed conformers (gas phase, atoms numbered as in the SMILES, hydrogens last, from a machine-learned potential, ±0.1 kcal/mol):

**CN(C)COC(=O)CC(C)(C)C**

| conformer | shape | relative energy (kcal/mol) |
| --- | --- | --- |
| 1 | C1-N2-C4-O5 -61°; N2-C4-O5-C6 -99°; C4-O5-C6-O7 1°; O5-C6-C8-C9 -96°; C6-C8-C9-C10 -60° | 0.00 |
| 2 | C1-N2-C4-O5 65°; N2-C4-O5-C6 176°; C4-O5-C6-O7 3°; O5-C6-C8-C9 99°; C6-C8-C9-C10 -175° | 0.30 |
| 3 | C1-N2-C4-O5 -64°; N2-C4-O5-C6 -173°; C4-O5-C6-O7 -2°; O5-C6-C8-C9 -95°; C6-C8-C9-C10 178° | 0.33 |
| 4 | C1-N2-C4-O5 -65°; N2-C4-O5-C6 180°; C4-O5-C6-O7 0°; O5-C6-C8-C9 180°; C6-C8-C9-C10 -61° | 0.82 |
| 5 | C1-N2-C4-O5 -65°; N2-C4-O5-C6 -179°; C4-O5-C6-O7 1°; O5-C6-C8-C9 -149°; C6-C8-C9-C10 172° | 0.99 |

**CN(C)COC(=O)CC1CC1**

| conformer | shape | relative energy (kcal/mol) |
| --- | --- | --- |
| 1 | C1-N2-C4-O5 67°; N2-C4-O5-C6 -100°; C4-O5-C6-O7 -3°; O5-C6-C8-C9 -147°; C6-C8-C9-C10 86° | 0.00 |
| 2 | C1-N2-C4-O5 -62°; N2-C4-O5-C6 -99°; C4-O5-C6-O7 -3°; O5-C6-C8-C9 172°; C6-C8-C9-C10 -158° | 0.07 |
| 3 | C1-N2-C4-O5 -65°; N2-C4-O5-C6 -175°; C4-O5-C6-O7 -2°; O5-C6-C8-C9 -67°; C6-C8-C9-C10 -76° | 0.49 |
| 4 | C1-N2-C4-O5 -65°; N2-C4-O5-C6 176°; C4-O5-C6-O7 1°; O5-C6-C8-C9 -173°; C6-C8-C9-C10 157° | 0.50 |
| 5 | C1-N2-C4-O5 -64°; N2-C4-O5-C6 -175°; C4-O5-C6-O7 0°; O5-C6-C8-C9 -38°; C6-C8-C9-C10 156° | 1.10 |

**CN(C)COC(=O)CCC#N**

| conformer | shape | relative energy (kcal/mol) |
| --- | --- | --- |
| 1 | C1-N2-C4-O5 -65°; N2-C4-O5-C6 180°; C4-O5-C6-O7 0°; O5-C6-C8-C9 -180°; C6-C8-C9-C10 -180° | 0.00 |
| 2 | C1-N2-C4-O5 -65°; N2-C4-O5-C6 -176°; C4-O5-C6-O7 0°; O5-C6-C8-C9 -155°; C6-C8-C9-C10 69° | 0.56 |
| 3 | C1-N2-C4-O5 66°; N2-C4-O5-C6 -169°; C4-O5-C6-O7 -3°; O5-C6-C8-C9 -17°; C6-C8-C9-C10 -61° | 0.81 |